**Computed isomers (isolated molecules, 298.15 K)**

**C8H12Cl2FNO (±1 kJ/mol)**

isomer	enthalpy above the lowest of these (kJ/mol)
O/N=C\[C@]1(F)C[C@H](Cl)CCC[C@H]1Cl	0.0
O/N=C/[C@]1(F)C[C@@H](Cl)CCC[C@H]1Cl	0.2
O/N=C\[C@]1(F)C[C@@H](Cl)CCC[C@H]1Cl	1.8
O/N=C\[C@]1(F)C[C@H](Cl)CCC[C@@H]1Cl	5.5

**C17H13N3O3 (±4 kJ/mol)**

isomer	enthalpy above the lowest of these (kJ/mol)
CC(=O)Nc1ncc(OC(=O)c2cccc3ccccc23)cn1	0.0
O=C(COC(=O)c1ccccc1)Nc1ccc2cncnc2c1	3.0

**C6H7F2N3O3 (±3 kJ/mol)**

isomer	enthalpy above the lowest of these (kJ/mol)
NC(=O)[C@H](N)c1cc(OC(F)F)on1	0.0
NNc1cc(C(=O)OCC(F)F)no1	133.8

**C3H8BNO3 (±0.8 kJ/mol)**

isomer	enthalpy above the lowest of these (kJ/mol)
CO/C=N/CB(O)O	0.0
CO/C=N\CB(O)O	13.9